A distorted molecule, calculated positions (Å) and forces (kJ/mol/Å, ±0.9). Atoms in the order of the SMILES, hydrogens last

CSCC[C@H](Cl)C(C)(C)C

Energy above the relaxed shape: 155.0 kJ/mol

atom x y z Fx Fy Fz
C1 2.343 2.315 -1.373 -336.9 364.5 -229.6
S2 1.103 1.670 -2.537 31.2 -21.7 53.3
C3 -0.338 1.962 -1.563 -220.9 157.3 170.5
C4 -0.521 1.233 -0.187 110.2 -384.1 -524.4
C5 -0.666 -0.335 -0.496 143.6 67.9 23.8
Cl6 -2.218 -0.640 -1.338 -6.0 13.5 18.1
C7 -0.450 -1.286 0.745 -104.7 228.2 -152.2
C8 0.936 -1.104 1.262 108.1 141.9 -0.8
C9 -1.503 -0.969 1.783 235.5 184.0 61.4
C10 -0.549 -2.651 0.296 -130.3 -425.2 -201.3
H11 2.086 3.399 -1.154 23.0 -123.4 -9.2
H12 2.475 1.806 -0.537 26.4 -236.9 353.8
H13 3.190 2.324 -1.917 292.5 1.9 -164.0
H14 -1.249 1.867 -2.164 33.9 -65.9 -19.3
H15 -0.458 3.034 -1.292 73.0 -20.2 -30.7
H16 0.337 1.345 0.340 239.7 42.1 175.8
H17 -1.331 1.445 0.349 -319.0 165.1 181.3
H18 0.104 -0.592 -1.255 -42.2 11.6 45.1
H19 1.076 -0.108 1.697 -7.7 -7.1 4.4
H20 1.688 -1.146 0.428 -53.6 -51.3 87.7
H21 1.085 -1.803 2.080 47.6 -26.5 -20.9
H22 -2.483 -1.039 1.480 -204.8 -20.9 -111.6
H23 -1.327 0.082 2.146 -22.8 -101.0 -0.5
H24 -1.369 -1.660 2.563 12.9 -66.6 140.5
H25 -0.338 -3.379 1.099 -11.5 33.2 -10.4
H26 -1.568 -2.946 -0.126 98.1 56.7 78.2
H27 0.111 -2.985 -0.556 -15.6 82.9 81.2